Reaction enthalpies from bond strengths, computed (gas phase, 298.15 K, bond dissociation enthalpies in kJ/mol, machine-learned potential, ±2 kJ/mol)

CC(=O)CC=Cc1cccc(O)c1 + S (hydrogen sulfide) -> CC(=O)CS + C=Cc1cccc(O)c1: ΔH 28.9 kJ/mol
  broken: C-C in CC(=O)CC=Cc1cccc(O)c1 397.8, S-H in S (hydrogen sulfide) 380.5
  formed: C-S in CC(=O)CS 285.9, C-H in C=Cc1cccc(O)c1 463.5